# Bonds broken and formed (computed, gas phase, 298.15 K, bond dissociation enthalpies in kJ/mol, from a machine-learned potential, ±1.8 kJ/mol)

SC1CCN(Br)C1 + [H][H] → BrN1CCCC1 + S; broken C-S in SC1CCN(Br)C1 301.7, H-H in [H][H] 435.4; formed C-H in BrN1CCCC1 409.9, S-H in S 380.5; ΔH 737.1 - 790.4 = -53.3 kJ/mol